Computed electron affinities of radicals (isolated molecules, 298.15 K, machine-learned potential, ±0.5 kcal/mol)

radical	anion	electron affinity (kcal/mol)
O=C[CH]OC(=O)C(O)F	O=C[CH-]OC(=O)C(O)F	64.1
O=CCOC(=O)[C](O)F	O=CCOC(=O)[C-](O)F	39.2
[O]C(F)C(=O)OCC=O	O=CCOC(=O)C([O-])F	82.8
C[N]c1cnns1	C[N-]c1cnns1	55.6